**Acidities of OCCC(Br)CO, computed (gas phase, 298.15 K, machine-learned potential, ±1.8 kJ/mol)**

| ion formed | atom | deprotonation enthalpy (kJ/mol) |
| --- | --- | --- |
| [O-]CC(Br)CCO | O | 1454 |
| [O-]CCC(Br)CO | O | 1476 |